**Electron affinities of radicals, computed (isolated molecules, 298.15 K, machine-learned potential, ±3 kJ/mol)**

radical: anion, electron affinity (kJ/mol)
CC(C)COC(=O)[CH]F: CC(C)COC(=O)[CH-]F, 162.8
CC(=O)CNS(=O)(=O)c1cccc(C[NH])c1: CC(=O)CNS(=O)(=O)c1cccc(C[NH-])c1, 182.1
CC(=O)[CH]NS(=O)(=O)c1cccc(CN)c1: CC(=O)[CH-]NS(=O)(=O)c1cccc(CN)c1, 245.1
[O]c1cnccc1CO: [O-]c1cnccc1CO, 283.1
[CH2]C(=O)CNS(=O)(=O)c1cccc(CN)c1: [CH2-]C(=O)CNS(=O)(=O)c1cccc(CN)c1, 286.0
CC(=O)C[N]S(=O)(=O)c1cccc(CN)c1: CC(=O)C[N-]S(=O)(=O)c1cccc(CN)c1, 333.1